Isomers, computed (gas phase, 298.15 K)

C11H19NO (±1 kJ/mol)

| isomer | enthalpy above the lowest of these (kJ/mol) |
| --- | --- |
| C=C[C@H](CN)OC/C=C\C1CCC1 | 7 |
| C=C[C@H](CN)OC/C=C/C1CCC1 | 0 |

C6H11BrO (±1.5 kJ/mol)

| isomer | enthalpy above the lowest of these (kJ/mol) |
| --- | --- |
| C[C@H](Br)CC[C@H]1CO1 | 127 |
| O[C@H](Br)CCC1CC1 | 106 |
| C=C(C)[C@H](Br)CCO | 79 |
| C=C(C)CC[C@H](O)Br | 64 |
| CCC[C@H](Br)C(C)=O | 18 |
| CC(=O)CCCCBr | 15 |
| CC[C@H](Br)CC(C)=O | 7 |
| CC(=O)CC[C@H](C)Br | 0 |

C9H9Cl2N (±2 kJ/mol)

| isomer | enthalpy above the lowest of these (kJ/mol) |
| --- | --- |
| ClC[C@H]1CN1c1ccc(Cl)cc1 | 100 |
| N=C(CCCl)c1ccc(Cl)cc1 | 0 |

C8H9BrF2S (±2 kJ/mol)

| isomer | enthalpy above the lowest of these (kJ/mol) |
| --- | --- |
| FC(F)[C@H](Br)CCc1cccs1 | 3 |
| FC(F)CC[C@H](Br)c1cccs1 | 0 |

C9H13NO2 (±0.9 kJ/mol)

| isomer | enthalpy above the lowest of these (kJ/mol) |
| --- | --- |
| CC(C)(C)[C@H]1COC(=O)[C@H]1C#N | 8 |
| CC(C)(C)[C@H]1COC(=O)[C@@H]1C#N | 0 |

C10H16S (±0.9 kJ/mol)

| isomer | enthalpy above the lowest of these (kJ/mol) |
| --- | --- |
| C=C[C@H](C)S/C=C/C1CCC1 | 0 |
| C=C[C@H](C)S/C=C\C1CCC1 | 0 |

C6H10ClNO2 (±1.9 kJ/mol)

| isomer | enthalpy above the lowest of these (kJ/mol) |
| --- | --- |
| C=CC[C@H](Cl)CC[N+](=O)[O-] | 299 |
| N=C(CCCl)OC[C@H]1CO1 | 158 |
| CC(=O)[C@H]1CN(Cl)CCO1 | 155 |
| COC[C@H]1NC(=O)[C@@H]1CCl | 79 |
| NCC(=O)/C=C/[C@H](O)CCl | 77 |
| CN(C)CC(=O)/C=C(\O)Cl | 73 |
| NCCC(=O)C(=O)CCCl | 40 |
| CC(=O)N1CCO[C@H](Cl)C1 | 0 |

C11H14N2O4S (±3 kJ/mol)

| isomer | enthalpy above the lowest of these (kJ/mol) |
| --- | --- |
| CN(C[S@](C)=O)C(=O)Cc1ccc([N+](=O)[O-])cc1 | 381 |
| Cc1c(N)c2c(c(S(C)(=O)=O)c1[N+](=O)[O-])CCC2 | 334 |
| O=S(=O)(Nc1ccc2c(n1)CC2)C1OCCCO1 | 272 |
| COC(=O)[C@]1([C@H](O)c2cccnn2)OCCCS1 | 221 |
| CCC(=O)Nc1cccc([C@H](O)S/C=N\O)c1O | 177 |
| CC(=O)NCNC(=O)c1cccc(S(C)(=O)=O)c1 | 5 |
| CC(=O)Nc1cccc(C(=O)NCS(C)(=O)=O)c1 | 4 |
| CC(=O)Nc1cccc(NC(=O)CS(C)(=O)=O)c1 | 0 |